Calculated heats of reaction (isolated molecules, 298.15 K, ±0.02 eV)

reaction: type, reaction enthalpy (eV)
- CBC + O=C=O → CBCC(=O)O: reverse of the loss of carbon dioxide, 0.274
- CBCC(C)(O)O → CBCC(C)=O + O: reverse of the hydration of the carbonyl group, 0.171
- CBCC=O + CC → CBCC(C)=O + C: reverse of the exchange of groups with methane, -0.413